**Geometry and vibrations of C1CO[C@@H]2CCS[C@H]2C1, C7H12OS, calculated (isolated molecules, Å, at the energy minimum)**

Vibrational wavenumbers, cm⁻¹: 98, 161, 210, 297, 336, 362, 417, 437, 503, 525, 571, 691, 796, 842, 858, 874, 910, 945, 990, 998, 1009, 1070, 1072, 1109, 1136, 1160, 1184, 1197, 1221, 1248, 1262, 1294, 1305, 1326, 1332, 1364, 1378, 1387, 1407, 1419, 1484, 1495, 1499, 1509, 1511, 2953, 2986, 3034, 3041, 3043, 3061, 3076, 3089, 3097, 3115, 3115, 3135
Zero-point energy: 484 kJ/mol
Entropy at 298.15 K (vibrations below 60 cm^-1 counted as 60): 366.9 J/(mol K)
Rotational constants (GHz): 2.577, 1.177, 0.858

21
C7H12OS
H 1.0170 0.8940 2.3484
C -0.5374 0.2067 -0.4574
H -2.2210 -2.5446 -1.3246
H 0.0546 0.4116 -1.3632
C -1.4518 -1.7896 -1.4596
H 1.0577 2.2329 -0.3911
H -0.3301 -0.9620 1.3057
C -1.8439 -0.4426 -0.8491
H 2.1587 -0.2083 -0.2729
C 1.6107 -0.3192 0.6661
C 0.2134 -0.8266 0.3675
H 2.1689 -1.0140 1.2934
H 0.3656 2.8922 1.1012
C 1.4569 1.0378 1.3597
O -0.7077 1.4016 0.2689
S 0.0908 -2.3413 -0.6181
H -2.4475 -0.5828 0.0482
H -1.2398 -1.6932 -2.5220
C 0.5648 1.9735 0.5546
H -2.4100 0.1631 -1.5547
H 2.4302 1.5109 1.4989